Computed bond dissociation enthalpies (gas phase, 298.15 K, ±2 kJ/mol)

Nc1cccc(CCc2ccccc2)c1:

bond	radicals formed	bond dissociation enthalpy (kJ/mol)
C-N	[NH2] + [c]1cccc(CCc2ccccc2)c1	436
C-C	Nc1c[c]ccc1 + [CH2]Cc1ccccc1	436
C-C	[CH2]c1cccc(N)c1 + [CH2]c1ccccc1	279
C-C	[CH2]Cc1cccc(N)c1 + [c]1ccccc1	436
N-H	[NH]c1cccc(CCc2ccccc2)c1 + [H]	380
C-H	Nc1[c]ccc(CCc2ccccc2)c1 + [H]	474
C-H	Nc1c[c]cc(CCc2ccccc2)c1 + [H]	470
C-H	Nc1cc[c]c(CCc2ccccc2)c1 + [H]	475
C-H	Nc1cccc([CH]Cc2ccccc2)c1 + [H]	374
C-H	Nc1cccc(C[CH]c2ccccc2)c1 + [H]	374
C-H	Nc1cccc(CCc2[c]cccc2)c1 + [H]	472
C-H	Nc1cccc(CCc2c[c]ccc2)c1 + [H]	470
C-H	Nc1cccc(CCc2cc[c]cc2)c1 + [H]	472
C-H	Nc1[c]c(CCc2ccccc2)ccc1 + [H]	474

Nc1cccc(C[N+](=O)[O-])c1:

bond	radicals formed	bond dissociation enthalpy (kJ/mol)
C-N	[NH2] + O=[N+]([O-])Cc1c[c]ccc1	439
C-C	Nc1c[c]ccc1 + [CH2][N+](=O)[O-]	430
N-H	[NH]c1cccc(C[N+](=O)[O-])c1 + [H]	386
C-H	Nc1[c]ccc(C[N+](=O)[O-])c1 + [H]	475
C-H	Nc1c[c]cc(C[N+](=O)[O-])c1 + [H]	472
C-H	Nc1cc[c]c(C[N+](=O)[O-])c1 + [H]	479
C-H	Nc1cccc([CH][N+](=O)[O-])c1 + [H]	366
C-H	Nc1[c]c(C[N+](=O)[O-])ccc1 + [H]	478
C-N	[CH2]c1cccc(N)c1 + O=[N+][O-]	205

O=C(O)CCc1cccc(-c2ccccc2)c1:

bond	radicals formed	bond dissociation enthalpy (kJ/mol)
C-O	O=[C]CCc1cccc(-c2ccccc2)c1 + [OH]	459
C-C	O=[C]O + [CH2]Cc1cccc(-c2ccccc2)c1	393
C-C	[CH2]C(=O)O + [CH2]c1cccc(-c2ccccc2)c1	313
C-C	[CH2]CC(=O)O + [c]1cccc(-c2ccccc2)c1	433
C-C	O=C(O)CCc1c[c]ccc1 + [c]1ccccc1	495
O-H	[O]C(=O)CCc1cccc(-c2ccccc2)c1 + [H]	459
C-H	O=C(O)[CH]Cc1cccc(-c2ccccc2)c1 + [H]	395
C-H	O=C(O)C[CH]c1cccc(-c2ccccc2)c1 + [H]	372
C-H	O=C(O)CCc1[c]ccc(-c2ccccc2)c1 + [H]	471
C-H	O=C(O)CCc1c[c]cc(-c2ccccc2)c1 + [H]	471
C-H	O=C(O)CCc1cc[c]c(-c2ccccc2)c1 + [H]	471
C-H	O=C(O)CCc1cccc(-c2[c]cccc2)c1 + [H]	472
C-H	O=C(O)CCc1cccc(-c2c[c]ccc2)c1 + [H]	471
C-H	O=C(O)CCc1cccc(-c2cc[c]cc2)c1 + [H]	472
C-H	O=C(O)CCc1[c]c(-c2ccccc2)ccc1 + [H]	471

O=C(O)CCc1cccc(-c2cccs2)c1:

bond	radicals formed	bond dissociation enthalpy (kJ/mol)
C-O	O=[C]CCc1cccc(-c2cccs2)c1 + [OH]	459
C-C	O=[C]O + [CH2]Cc1cccc(-c2cccs2)c1	393
C-C	[CH2]C(=O)O + [CH2]c1cccc(-c2cccs2)c1	313
C-C	[CH2]CC(=O)O + [c]1cccc(-c2cccs2)c1	433
C-C	O=C(O)CCc1c[c]ccc1 + [c]1cccs1	518
O-H	[O]C(=O)CCc1cccc(-c2cccs2)c1 + [H]	460
C-H	O=C(O)[CH]Cc1cccc(-c2cccs2)c1 + [H]	395
C-H	O=C(O)C[CH]c1cccc(-c2cccs2)c1 + [H]	377
C-H	O=C(O)CCc1[c]ccc(-c2cccs2)c1 + [H]	472
C-H	O=C(O)CCc1c[c]cc(-c2cccs2)c1 + [H]	471
C-H	O=C(O)CCc1cc[c]c(-c2cccs2)c1 + [H]	472
C-H	O=C(O)CCc1cccc(-c2[c]ccs2)c1 + [H]	483
C-H	O=C(O)CCc1cccc(-c2c[c]cs2)c1 + [H]	483
C-H	O=C(O)CCc1cccc(-c2cc[c]s2)c1 + [H]	492
C-H	O=C(O)CCc1[c]c(-c2cccs2)ccc1 + [H]	471

O=C(O)CCc1cccc(B(O)O)c1:

bond	radicals formed	bond dissociation enthalpy (kJ/mol)
C-O	O=[C]CCc1cccc(B(O)O)c1 + [OH]	458
C-C	O=[C]O + [CH2]Cc1cccc(B(O)O)c1	393
C-C	[CH2]C(=O)O + [CH2]c1cccc(B(O)O)c1	312
C-C	[CH2]CC(=O)O + OB(O)c1c[c]ccc1	431
C-B	O=C(O)CCc1c[c]ccc1 + O[B]O	492
B-O	O=C(O)CCc1cccc([B]O)c1 + [OH]	626
O-H	[O]C(=O)CCc1cccc(B(O)O)c1 + [H]	458
C-H	O=C(O)[CH]Cc1cccc(B(O)O)c1 + [H]	394
C-H	O=C(O)C[CH]c1cccc(B(O)O)c1 + [H]	376
C-H	O=C(O)CCc1[c]ccc(B(O)O)c1 + [H]	475
C-H	O=C(O)CCc1c[c]cc(B(O)O)c1 + [H]	468
C-H	O=C(O)CCc1cc[c]c(B(O)O)c1 + [H]	462
O-H	[O]B(O)c1cccc(CCC(=O)O)c1 + [H]	485
C-H	O=C(O)CCc1[c]c(B(O)O)ccc1 + [H]	466

O=C(O)CCc1cccc(C(=O)O)c1:

bond	radicals formed	bond dissociation enthalpy (kJ/mol)
C-O	O=[C]CCc1cccc(C(=O)O)c1 + [OH]	459
C-C	O=[C]O + [CH2]Cc1cccc(C(=O)O)c1	393
C-C	[CH2]C(=O)O + [CH2]c1cccc(C(=O)O)c1	313
C-C	[CH2]CC(=O)O + O=C(O)c1c[c]ccc1	434
C-C	O=C(O)CCc1c[c]ccc1 + O=[C]O	448
C-O	O=[C]c1cccc(CCC(=O)O)c1 + [OH]	458
O-H	[O]C(=O)CCc1cccc(C(=O)O)c1 + [H]	460
C-H	O=C(O)[CH]Cc1cccc(C(=O)O)c1 + [H]	395
C-H	O=C(O)C[CH]c1cccc(C(=O)O)c1 + [H]	372
C-H	O=C(O)CCc1[c]ccc(C(=O)O)c1 + [H]	472
C-H	O=C(O)CCc1c[c]cc(C(=O)O)c1 + [H]	473
C-H	O=C(O)CCc1cc[c]c(C(=O)O)c1 + [H]	477
O-H	[O]C(=O)c1cccc(CCC(=O)O)c1 + [H]	458
C-H	O=C(O)CCc1[c]c(C(=O)O)ccc1 + [H]	475